## Computed bond lengths and angles of C=C(C)CCC(=O)O (gas phase, atoms numbered as in the SMILES, hydrogens last)

bond	length (Å)
C1=C2	1.335
C2-C3	1.500
C2-C4	1.503
C4-C5	1.515
C5-C6	1.502
C6=O7	1.203
C6-O8	1.350
C1-H9	1.080
C1-H10	1.081
C3-H11	1.091
C3-H12	1.091
C3-H13	1.088
C4-H14	1.093
C4-H15	1.093
C5-H16	1.091
C5-H17	1.091
O8-H18	0.965

angle	value (degrees)
C1-C2-C3	121.6
C1-C2-C4	124.0
C3-C2-C4	114.4
C2-C4-C5	115.3
C4-C5-C6	112.2
C5-C6-O7	126.2
C5-C6-O8	111.4
O7-C6-O8	122.4